## Calculated conformers of CS(=O)(=O)CC(=O)C(=O)CS (isolated molecules, atoms numbered as in the SMILES, hydrogens last, from a machine-learned potential, ±0.4 kJ/mol)

conformer	shape	ΔE (kJ/mol)
1	C1-S2-C5-C6 75°; S2-C5-C6-O7 -83°; C5-C6-C8-O9 12°; C6-C8-C10-S11 -79°; C8-C10-S11-H19 77°	0.0
2	C1-S2-C5-C6 75°; S2-C5-C6-O7 -91°; C5-C6-C8-O9 29°; C6-C8-C10-S11 -164°; C8-C10-S11-H19 -39°	0.5
3	C1-S2-C5-C6 108°; S2-C5-C6-O7 127°; C5-C6-C8-O9 -21°; C6-C8-C10-S11 -67°; C8-C10-S11-H19 -50°	3.3